# Enthalpies of homolysis (calculated, gas phase, 298.15 K, some bonds left out, ±0.5 kcal/mol)

## COc1cc(N)nc(OC)n1

bond  radicals formed                              enthalpy of homolysis (kcal/mol)
C-O   methyl radical ([CH3]) + COc1nc(N)cc([O])n1  76.2
C-O   COc1cc(N)nc([O])n1 + methyl radical ([CH3])  77.6
C-H   [CH2]Oc1nc(N)cc(OC)n1 + hydrogen atom ([H])  98.7
C-H   [CH2]Oc1cc(N)nc(OC)n1 + hydrogen atom ([H])  98.8
N-H   COc1cc([NH])nc(OC)n1 + hydrogen atom ([H])   99.0
C-O   methoxy radical (C[O]) + COc1n[c]cc(N)n1     106.2
C-O   COc1cc(N)n[c]n1 + methoxy radical (C[O])     107.3
C-N   COc1c[c]nc(OC)n1 + amino radical ([NH2])     108.0
C-H   COc1[c]c(N)nc(OC)n1 + hydrogen atom ([H])    117.6

## C#CC(N)C(=O)OCF

bond  radicals formed                           enthalpy of homolysis (kcal/mol)
C-N   C#C[CH]C(=O)OCF + amino radical ([NH2])   69.9
C-H   C#C[C](N)C(=O)OCF + hydrogen atom ([H])   70.7
C-C   C#C[CH]N + O=[C]OCF                       72.2
C-O   C#CC(N)[C]=O + [O]CF                      93.9
C-C   [C]#C + N[CH]C(=O)OCF                     100.1
C-H   C#CC(N)C(=O)O[CH]F + hydrogen atom ([H])  101.9
N-H   C#CC([NH])C(=O)OCF + hydrogen atom ([H])  103.1
C-F   C#CC(N)C(=O)O[CH2] + fluorine atom ([F])  114.8
C-H   [C]#CC(N)C(=O)OCF + hydrogen atom ([H])   133.4

## NCC1CCCC1=O

bond  radicals formed                         enthalpy of homolysis (kcal/mol)
C-C   [CH2]N + O=C1[CH]CCC1                   75.4
C-N   amino radical ([NH2]) + [CH2]C1CCCC1=O  86.8
C-H   NC[C]1CCCC1=O + hydrogen atom ([H])     89.7
C-H   N[CH]C1CCCC1=O + hydrogen atom ([H])    91.0
C-H   NCC1CC[CH]C1=O + hydrogen atom ([H])    91.4
C-H   NCC1C[CH]CC1=O + hydrogen atom ([H])    98.3
C-H   NCC1[CH]CCC1=O + hydrogen atom ([H])    99.4
N-H   [NH]CC1CCCC1=O + hydrogen atom ([H])    100.2